Conformers, computed (gas phase, atoms numbered as in the SMILES, hydrogens last, machine-learned potential, ±0.4 kJ/mol)

**CO[C@]1(F)CCC[C@@H](C(C)(C)C#N)[C@H]1S**

| conformer | shape | energy above the lowest (kJ/mol) |
| --- | --- | --- |
| 1 | C1-O2-C3-F4 66°; C7-C8-C9-C10 -73°; C8-C14-S15-H33 -180°; O2 on C3 axial; F4 on C3 equatorial; C9 on C8 equatorial; S15 on C14 axial | 0.0 |
| 2 | C1-O2-C3-F4 -63°; C7-C8-C9-C10 -75°; C8-C14-S15-H33 -177°; O2 on C3 axial; F4 on C3 equatorial; C9 on C8 equatorial; S15 on C14 axial | 4.1 |
| 3 | C1-O2-C3-F4 66°; C7-C8-C9-C10 167°; C8-C14-S15-H33 20°; O2 on C3 axial; F4 on C3 equatorial; C9 on C8 equatorial; S15 on C14 axial | 4.1 |

**CO[C@]1(F)CCC[C@@H](C(C)(C)C#N)[C@@H]1S**

| conformer | shape | energy above the lowest (kJ/mol) |
| --- | --- | --- |
| 1 | C1-O2-C3-F4 63°; C7-C8-C9-C10 80°; C8-C14-S15-H33 -54°; O2 on C3 axial; F4 on C3 equatorial; C9 on C8 equatorial; S15 on C14 equatorial | 0.0 |
| 2 | C1-O2-C3-F4 68°; C7-C8-C9-C10 67°; C8-C14-S15-H33 180° | 1.7 |
| 3 | C1-O2-C3-F4 64°; C7-C8-C9-C10 79°; C8-C14-S15-H33 -179°; O2 on C3 axial; F4 on C3 equatorial; C9 on C8 equatorial; S15 on C14 equatorial | 3.5 |
| 4 | C1-O2-C3-F4 -56°; C7-C8-C9-C10 -49°; C8-C14-S15-H33 -171° | 5.8 |
| 5 | C1-O2-C3-F4 66°; C7-C8-C9-C10 -50°; C8-C14-S15-H33 -180° | 6.0 |

**CO[C@]1(F)CCC[C@H](C(N)=O)[C@H]1F**

| conformer | shape | energy above the lowest (kJ/mol) |
| --- | --- | --- |
| 1 | C1-O2-C3-F4 -60°; C7-C8-C9-N10 121°; C8-C9-N10-H24 172°; O2 on C3 equatorial; F4 on C3 axial; C9 on C8 equatorial; F13 on C12 equatorial | 0.0 |
| 2 | C1-O2-C3-F4 65°; C7-C8-C9-N10 154°; C8-C9-N10-H24 169°; O2 on C3 equatorial; F4 on C3 axial; C9 on C8 equatorial; F13 on C12 equatorial | 2.3 |

**COC1(F)CCNCC1**

| conformer | shape | energy above the lowest (kJ/mol) |
| --- | --- | --- |
| 1 | C1-O2-C3-F4 65°; O2 on C3 equatorial; F4 on C3 axial | 0.0 |
| 2 | C1-O2-C3-F4 -66°; O2 on C3 axial; F4 on C3 equatorial | 2.4 |
| 3 | C1-O2-C3-F4 -65°; O2 on C3 equatorial; F4 on C3 axial | 2.7 |
| 4 | C1-O2-C3-F4 -169°; O2 on C3 equatorial; F4 on C3 axial | 17.6 |
| 5 | C1-O2-C3-F4 -169°; O2 on C3 equatorial; F4 on C3 axial | 21.4 |

**CO[C@]1(F)CCOC1**

| conformer | shape | energy above the lowest (kJ/mol) |
| --- | --- | --- |
| 1 | C1-O2-C3-F4 64° | 0.0 |
| 2 | C1-O2-C3-F4 57° | 2.0 |
| 3 | C1-O2-C3-F4 -63° | 2.1 |
| 4 | C1-O2-C3-F4 -173° | 18.0 |

**CO[C@]1(F)CCS[C@H](Cl)C1**

| conformer | shape | energy above the lowest (kJ/mol) |
| --- | --- | --- |
| 1 | C1-O2-C3-F4 -61°; O2 on C3 axial; F4 on C3 equatorial; Cl9 on C8 axial | 0.0 |
| 2 | C1-O2-C3-F4 -65°; O2 on C3 equatorial; F4 on C3 axial; Cl9 on C8 equatorial | 0.2 |
| 3 | C1-O2-C3-F4 65°; O2 on C3 equatorial; F4 on C3 axial; Cl9 on C8 equatorial | 1.1 |
| 4 | C1-O2-C3-F4 66°; O2 on C3 axial; F4 on C3 equatorial; Cl9 on C8 axial | 5.4 |
| 5 | C1-O2-C3-F4 -174°; O2 on C3 equatorial; F4 on C3 axial; Cl9 on C8 equatorial | 17.3 |